Electron affinities of radicals (computed, gas phase, 298.15 K, machine-learned potential, ±0.02 eV):

radical: anion; electron affinity (eV)
[C]#CCC=NCC#C: [C-]#CCC=NCC#C; 3.174
[C]#CCN=CCC#C: [C-]#CCN=CCC#C; 3.212